Reaction enthalpies from bond strengths, calculated (gas phase, 298.15 K, bond dissociation enthalpies in kcal/mol, from a machine-learned potential, ±0.5 kcal/mol):

O=CC1CCCCC1F + hydrogen, [H][H] → fluorocyclohexane, FC1CCCCC1 + formaldehyde, C=O
Broken: C-C in O=CC1CCCCC1F 82.6, H-H in hydrogen, [H][H] 104.1
Formed: C-H in fluorocyclohexane, FC1CCCCC1 100.2, C-H in formaldehyde, C=O 88.1
ΔH = 186.7 - 188.3 = -1.6 kcal/mol